Calculated electron affinities of radicals (gas phase, 298.15 K, from a machine-learned potential, ±0.02 eV):

radical                       anion                          electron affinity (eV)
[CH2]C(=O)OC(F)Cc1ccccc1      [CH2-]C(=O)OC(F)Cc1ccccc1      2.214
C=C[CH]C(=O)CC=C              C=C[CH-]C(=O)CC=C              1.949
[C]#Cc1ccc2cc[nH]c2c1         [C-]#Cc1ccc2cc[nH]c2c1         2.961
C#Cc1ccc2c(c1)[N]C=C2         C#Cc1ccc2cc[n-]c2c1            2.687
COC(=O)c1cc(C[O])cc(C(C)C)c1  COC(=O)c1cc(C[O-])cc(C(C)C)c1  2.355
[C]#CCC(=O)C=C(O)c1cccs1      [C-]#CCC(=O)C=C(O)c1cccs1      3.385
C#CCC(=O)C=C([O])c1cccs1      C#CCC(=O)C=C([O-])c1cccs1      3.234
COC([CH]C(=O)O)(OC)c1ccco1    COC([CH-]C(=O)O)(OC)c1ccco1    2.192
COC(CC([O])=O)(OC)c1ccco1     COC(CC(=O)[O-])(OC)c1ccco1     3.604